Computed proton affinities (gas phase, 298.15 K, ±3 kJ/mol)

**CSc1cccc(SC)n1**

| ion formed | atom | proton affinity (kJ/mol) |
| --- | --- | --- |
| CSc1cccc(SC)[nH+]1 | N | 941.7 |
| CSc1cccc([SH+]C)n1 | S | 839.1 |

**NC(=O)c1ccc(OCc2ccccc2)cc1N(N)B(O)O**

| ion formed | atom | proton affinity (kJ/mol) |
| --- | --- | --- |
| NC(=O)c1ccc(OCc2ccccc2)cc1N([NH3+])B(O)O | N | 993.7 |
| NC(=[OH+])c1ccc(OCc2ccccc2)cc1N(N)B(O)O | O | 951.7 |
| NC(=O)c1ccc(OCc2ccccc2)cc1[NH+](N)B(O)O | N | 944.9 |
| NC(=O)c1ccc([OH+]Cc2ccccc2)cc1N(N)B(O)O | O | 816.1 |

**NC(=O)c1cccc(C=CCC2CC2)c1**

| ion formed | atom | proton affinity (kJ/mol) |
| --- | --- | --- |
| NC(=[OH+])c1cccc(C=CCC2CC2)c1 | O | 904.5 |